Computed proton affinities of Cc1ccc(C2C=C(O)C2)cc1 (gas phase, 298.15 K, ±0.5 kcal/mol):

ion formed	atom	proton affinity (kcal/mol)
Cc1ccc(C2C=C([OH2+])C2)cc1	O	177.1